Geometry (calculated, isolated molecules, Å, at the energy minimum)

COCCC=C=Cc1ccc(OC)cc1, C13H16O2

31
COCCC=C=Cc1ccc(OC)cc1 C13H16O2
C -1.799 2.789 -1.043
H 1.106 -1.358 -2.574
H -0.720 0.200 -2.778
C -1.135 1.749 -1.472
C 0.597 0.047 -1.042
C 0.901 0.476 0.258
C 4.359 -2.783 0.697
C 2.346 -1.631 -0.851
C -3.309 1.299 0.321
C 1.328 -1.009 -1.574
O -2.277 0.914 1.202
H 2.893 -2.446 -1.300
C 1.905 -0.130 0.985
H -1.458 3.781 -1.319
H -1.494 -0.685 2.157
H -3.350 0.606 -0.529
H -3.893 3.075 -0.712
C -3.024 2.700 -0.166
H 4.899 -2.473 -0.199
C 2.636 -1.188 0.434
H 5.067 -3.065 1.469
H -3.257 -0.761 1.933
O 3.603 -1.716 1.233
H 3.722 -3.637 0.459
H 0.324 1.279 0.696
H -2.890 3.354 0.699
H -2.165 -1.047 0.555
C -0.472 0.673 -1.833
H 2.144 0.194 1.988
C -2.309 -0.468 1.472
H -4.277 1.261 0.835

Rotational constants (GHz): 1.321, 0.285, 0.259

CO[C@@H](C#N)COC(C)=O, C6H9NO3

19
CO[C@@H](C#N)COC(C)=O C6H9NO3
C -0.630 -0.470 0.548
C -0.465 1.034 0.374
H 0.356 -0.939 0.613
C -1.435 -2.007 2.131
H -1.442 1.506 0.338
H 1.597 0.956 -2.999
N -1.895 -1.544 -1.501
C -1.336 -1.061 -0.612
H -0.436 -2.429 2.263
H -1.984 -2.598 1.395
O 0.171 1.350 -0.861
O -1.355 -0.647 1.733
C 2.071 1.552 -2.223
H 0.112 1.413 1.213
H 3.142 1.391 -2.224
H -1.965 -2.022 3.077
H 1.846 2.597 -2.426
C 1.511 1.169 -0.889
O 2.137 0.750 0.049

Rotational constants (GHz): 2.325, 0.788, 0.673

C[S@@](=O)c1ccc([N+](=O)[O-])[nH]1, C5H6N2O3S

17
C[S@@](=O)c1ccc([N+](=O)[O-])[nH]1 C5H6N2O3S
O -3.259 -1.120 -0.350
O 0.028 1.974 -1.980
N -2.611 -1.357 0.666
O -2.954 -2.100 1.573
H 1.538 0.288 1.968
C 0.637 0.083 1.417
H 1.796 -0.172 -2.018
C 2.294 0.683 -1.568
S 1.041 1.791 -0.911
C -1.350 -0.707 0.792
C 0.289 0.620 0.190
H 2.950 0.376 -0.755
C -0.416 -0.776 1.801
H 2.851 1.246 -2.313
H -0.503 -1.370 2.692
H -1.412 0.403 -1.023
N -0.921 0.137 -0.181

Rotational constants (GHz): 2.288, 0.558, 0.480

CS[C@@H]1C[C@@H]1/C=C\Cl, C6H9ClS

17
CS[C@@H]1C[C@@H]1/C=C\Cl C6H9ClS
C -1.349 1.556 1.377
Cl 0.832 -3.282 0.950
H -1.374 0.482 1.552
H 1.507 1.599 0.334
H 0.557 0.458 -2.376
C -0.302 -1.254 -0.435
C 1.246 0.470 -1.543
H -0.689 2.036 2.096
C 0.763 1.109 -0.279
H -2.351 1.964 1.488
H 2.287 0.575 -1.804
C -0.428 -2.475 0.082
H 1.722 -0.818 0.190
H -1.165 -0.856 -0.955
C 0.891 -0.405 -0.364
H -1.328 -3.061 -0.003
S -0.818 1.903 -0.310

Rotational constants (GHz): 2.678, 0.700, 0.617

CS[C@@H]1C[C@H]1/C=C/Cl, C6H9ClS

17
CS[C@@H]1C[C@H]1/C=C/Cl C6H9ClS
H -1.202 1.752 0.642
C -0.490 -1.330 -0.946
H -1.313 -1.914 -0.562
H 0.045 0.753 -1.380
H 2.659 0.522 1.507
C 0.518 -0.836 0.052
C -2.688 0.319 0.372
H -0.118 -1.639 -1.911
H 3.840 0.738 0.204
C 2.783 0.616 0.431
C -1.467 0.809 0.179
H 0.304 -1.049 1.092
Cl -3.860 1.117 1.357
H -3.046 -0.600 -0.064
S 2.224 -0.875 -0.411
C -0.427 0.134 -0.628
H 2.236 1.483 0.068

Rotational constants (GHz): 4.021, 0.504, 0.465